Distorted molecules, calculated forces (kcal/mol/Å, ±0.2) and positions (Å). Atoms in the order of the SMILES, hydrogens last

**C#CC[C@@H]1C[C@H]1C#N**

Energy above the relaxed shape: 7.7 kcal/mol

Forces:
C1 0.1 0.2 0.3
C2 -2.7 -5.8 -9.6
C3 -13.0 -17.1 -16.6
C4 102.3 89.5 11.1
C5 -14.0 -26.9 12.9
C6 -29.0 -2.7 2.6
C7 3.6 1.2 -4.4
N8 -0.4 -0.7 0.3
H9 0.0 0.1 0.4
H10 0.2 0.8 2.4
H11 -0.1 1.3 2.7
H12 -41.9 -38.4 -9.8
H13 -4.5 -1.2 5.9
H14 3.6 0.9 -3.5
H15 -4.2 -1.2 5.4

Positions:
C1 -1.279 -1.828 -1.692
C2 -0.358 -1.066 -1.536
C3 0.744 -0.134 -1.314
C4 0.708 0.353 0.078
C5 0.398 -0.402 1.273
C6 -0.501 0.729 0.821
C7 -0.572 1.922 1.619
N8 -0.609 2.882 2.265
H9 -2.085 -2.501 -1.851
H10 1.687 -0.643 -1.521
H11 0.663 0.689 -2.026
H12 1.582 1.138 0.258
H13 0.021 -1.397 1.089
H14 0.940 -0.261 2.194
H15 -1.420 0.450 0.326

**C=CCOCNC(C)=O**

Energy above the relaxed shape: 23.1 kcal/mol

Forces:
C1 -0.4 0.5 0.2
C2 0.8 0.4 0.7
C3 0.2 -1.4 2.1
O4 1.7 -9.3 -8.4
C5 -28.6 -74.8 -4.6
N6 -7.3 -6.7 1.1
C7 0.9 -2.0 0.2
C8 -0.5 0.6 0.0
O9 2.1 -1.3 0.8
H10 -0.2 -0.3 0.2
H11 0.3 -0.1 0.0
H12 -0.4 0.1 -0.2
H13 -0.2 0.2 -0.1
H14 -0.1 0.2 0.0
H15 -2.2 -4.5 -0.4
H16 34.5 98.2 9.0
H17 -0.8 0.6 -0.4
H18 0.1 -0.4 -0.4
H19 0.0 0.0 0.0
H20 0.1 0.0 0.2

Positions:
C1 -1.970 -1.694 1.087
C2 -2.233 -0.391 1.189
C3 -1.166 0.655 1.249
O4 -1.194 1.501 0.096
C5 -0.658 0.884 -1.046
N6 0.783 0.851 -1.038
C7 1.508 -0.265 -0.741
C8 3.005 -0.078 -0.719
O9 0.994 -1.344 -0.512
H10 -2.766 -2.423 1.043
H11 -0.951 -2.052 1.029
H12 -3.256 -0.036 1.211
H13 -0.184 0.188 1.354
H14 -1.324 1.324 2.093
H15 -0.996 1.479 -1.889
H16 -1.103 -0.455 -1.178
H17 1.273 1.722 -1.142
H18 3.451 -0.785 -1.413
H19 3.317 0.931 -0.981
H20 3.366 -0.318 0.278